Conformers, computed (gas phase, atoms numbered as in the SMILES, hydrogens last, from a machine-learned potential, ±0.1 kcal/mol)

**C1CO[C@H](C2CC2)C1**

conformer	shape	energy above the lowest (kcal/mol)
1	O3-C4-C5-C6 32°	0.00
2	O3-C4-C5-C6 82°	0.23
3	O3-C4-C5-C6 -35°	0.26
4	O3-C4-C5-C6 -164°	1.29
5	O3-C4-C5-C6 -148°	1.56

**CC(=O)N[C@H]1CCCO1**

conformer	shape	energy above the lowest (kcal/mol)
1	C1-C2-N4-C5 170°; C2-N4-C5-C6 80°	0.00
2	C1-C2-N4-C5 -171°; C2-N4-C5-C6 -59°	0.80
3	C1-C2-N4-C5 173°; C2-N4-C5-C6 69°	0.90
4	C1-C2-N4-C5 172°; C2-N4-C5-C6 77°	1.07
5	C1-C2-N4-C5 -15°; C2-N4-C5-C6 174°	1.12

**CN(C)[C@H]1CCCO1**

conformer	shape	energy above the lowest (kcal/mol)
1	C1-N2-C4-C5 176°	0.00
2	C1-N2-C4-C5 -67°	0.30
3	C1-N2-C4-C5 66°	0.92
4	C1-N2-C4-C5 71°	1.06
5	C1-N2-C4-C5 74°	2.50

**C[S@](=O)[C@H]1CCCO1**

conformer	shape	energy above the lowest (kcal/mol)
1	C1-S2-C4-C5 180°	0.00
2	C1-S2-C4-C5 175°	0.69
3	C1-S2-C4-C5 79°	1.42
4	C1-S2-C4-C5 -80°	3.78

**CS[C@H]1CCCO1**

conformer	shape	energy above the lowest (kcal/mol)
1	C1-S2-C3-C4 -179°	0.00
2	C1-S2-C3-C4 -174°	0.20
3	C1-S2-C3-C4 -66°	2.37
4	C1-S2-C3-C4 -58°	2.49
5	C1-S2-C3-C4 76°	2.87

**Cc1ccc([C@H]2CCCO2)cc1**

conformer	shape	energy above the lowest (kcal/mol)
1	C4-C5-C6-C7 72°	0.00
2	C4-C5-C6-C7 -90°	0.13